Computed reaction thermochemistry (gas phase, 298.15 K, ±3 kJ/mol)

| reaction | ΔH (kJ/mol) | Gibbs energy of reaction (kJ/mol) |
| --- | --- | --- |
| C=Cc1c[nH]c(C)n1 + Br (hydrogen bromide) -> Cc1nc(CCBr)c[nH]1 | -63 | -19 |
| C=Cc1c[nH]c(C)n1 + O[N+](=O)[O-] (nitric acid) -> C=Cc1nc(C)[nH]c1[N+](=O)[O-] + O (water) | -125 | -119 |
| C=Cc1c[nH]c(C)n1 + Cl (hydrogen chloride) -> Cc1nc(C(C)Cl)c[nH]1 | -59 | -15 |
| C=Cc1c[nH]c(C)n1 + BrBr (bromine) -> Cc1nc(C(Br)CBr)c[nH]1 | -113 | -67 |
| C#Cc1cccc(C=CCCc2ccccc2)c1 + C (methane) -> C#Cc1cccc(C=CC)c1 + CCc1ccccc1 (ethylbenzene) | 14 | -2 |
| C#Cc1cccc(C=CCCc2ccccc2)c1 + O[N+](=O)[O-] (nitric acid) -> C#Cc1cccc(C=CCCc2cccc([N+](=O)[O-])c2)c1 + O (water) | -131 | -122 |
| C#Cc1cccc(C=CCCc2ccccc2)c1 + Cl (hydrogen chloride) -> C#Cc1cccc(CC(Cl)CCc2ccccc2)c1 | -60 | -13 |
| C#Cc1cccc(C=CCCc2ccccc2)c1 + O[N+](=O)[O-] (nitric acid) -> C#Cc1cccc(C=CCCc2ccccc2[N+](=O)[O-])c1 + O (water) | -123 | -113 |